Computed electron affinities of radicals (isolated molecules, 298.15 K, ±0.02 eV):

radical	anion	electron affinity (eV)
C[CH]C(=O)OC(=O)CSC	C[CH-]C(=O)OC(=O)CSC	2.379
CCC(=O)OC(=O)[CH]SC	CCC(=O)OC(=O)[CH-]SC	2.257